# Proton affinities (computed, isolated molecules, 298.15 K, from a machine-learned potential, ±0.4 kcal/mol)

## CC(N=O)S(C)(=O)=O

| ion formed | atom | proton affinity (kcal/mol) |
| --- | --- | --- |
| CC(N=O)S(C)(=O)=[OH+] | O | 187.3 |

## CC(N=O)S(C)=O

| ion formed | atom | proton affinity (kcal/mol) |
| --- | --- | --- |
| CC(N=O)S(C)=[OH+] | O | 207.5 |